Computed vibrations (gas phase, harmonic)

**NC(=O)C/C=N/CS, C4H8N2OS**

Frequencies (harmonic, cm-1): 38, 53, 79, 115, 215, 285, 314, 335, 374, 415, 510, 556, 610, 703, 731, 812, 861, 910, 989, 1028, 1082, 1100, 1121, 1224, 1241, 1298, 1310, 1366, 1398, 1470, 1489, 1630, 1710, 1772, 2708, 3018, 3024, 3077, 3129, 3147, 3588, 3728
Zero-point energy: 326.3 kJ/mol
Entropy at 298.15 K (vibrations below 60 cm^-1 counted as 60): 407.5 J/(mol K)
Rotational constants (GHz): 3.799, 0.773, 0.666

**NC(=O)C/C=N/Cc1ccccc1, C10H12N2O**

Frequencies (harmonic, cm-1): 11, 24, 31, 52, 159, 166, 202, 286, 334, 373, 389, 409, 449, 498, 538, 543, 607, 629, 707, 711, 745, 769, 820, 837, 858, 879, 929, 973, 987, 1007, 1019, 1022, 1036, 1049, 1076, 1109, 1160, 1174, 1198, 1234, 1239, 1240, 1334, 1356, 1358, 1365, 1388, 1424, 1443, 1489, 1499, 1534, 1623, 1636, 1655, 1727, 1759, 2999, 3004, 3041, 3079, 3094, 3171, 3175, 3188, 3198, 3209, 3494, 3691
Zero-point energy: 540.8 kJ/mol
Entropy at 298.15 K (vibrations below 60 cm^-1 counted as 60): 462.1 J/(mol K)
Rotational constants (GHz): 1.824, 0.340, 0.319

**NC/C=N\CC(N)=O, C4H9N3O**

Frequencies (harmonic, cm-1): 39, 66, 75, 126, 221, 260, 322, 351, 428, 496, 534, 552, 659, 699, 777, 857, 906, 968, 1002, 1026, 1078, 1112, 1116, 1189, 1249, 1321, 1343, 1378, 1398, 1424, 1444, 1488, 1598, 1668, 1714, 1771, 2984, 3027, 3053, 3074, 3118, 3514, 3591, 3602, 3742
Zero-point energy: 373.0 kJ/mol
Entropy at 298.15 K (vibrations below 60 cm^-1 counted as 60): 398.8 J/(mol K)
Rotational constants (GHz): 6.496, 0.826, 0.741

**NC/C=N/CCO, C4H10N2O**

Frequencies (harmonic, cm-1): 59, 92, 132, 153, 211, 270, 339, 380, 457, 543, 670, 806, 861, 900, 932, 969, 987, 1086, 1111, 1126, 1166, 1193, 1231, 1262, 1363, 1380, 1386, 1396, 1397, 1442, 1475, 1484, 1519, 1678, 1736, 2994, 2999, 3008, 3033, 3067, 3079, 3105, 3504, 3579, 3796
Zero-point energy: 390.9 kJ/mol
Entropy at 298.15 K (vibrations below 60 cm^-1 counted as 60): 378.7 J/(mol K)
Rotational constants (GHz): 5.513, 1.248, 1.071

**NC/C=N\CCO, C4H10N2O**

Frequencies (harmonic, cm-1): 32, 62, 126, 180, 218, 276, 372, 442, 483, 502, 668, 772, 842, 871, 913, 984, 1032, 1075, 1104, 1112, 1114, 1188, 1234, 1266, 1318, 1367, 1387, 1391, 1422, 1441, 1462, 1489, 1515, 1666, 1715, 2983, 3005, 3013, 3053, 3059, 3106, 3112, 3514, 3601, 3784
Zero-point energy: 390.4 kJ/mol
Entropy at 298.15 K (vibrations below 60 cm^-1 counted as 60): 378.3 J/(mol K)
Rotational constants (GHz): 9.781, 1.013, 0.963

**NCC/C=N/CBr, C4H9BrN2**

Frequencies (harmonic, cm-1): 36, 62, 99, 149, 261, 271, 331, 372, 459, 550, 654, 842, 859, 886, 944, 978, 1002, 1051, 1094, 1134, 1189, 1220, 1252, 1277, 1337, 1382, 1400, 1407, 1481, 1502, 1502, 1675, 1710, 2999, 3043, 3046, 3049, 3094, 3113, 3166, 3496, 3577
Zero-point energy: 352.6 kJ/mol
Entropy at 298.15 K (vibrations below 60 cm^-1 counted as 60): 395.0 J/(mol K)
Rotational constants (GHz): 3.350, 0.754, 0.642